Calculated electron affinities of radicals (isolated molecules, 298.15 K, from a machine-learned potential, ±0.02 eV)

radical: anion, electron affinity (eV)
[O]Cc1cccc(O)c1: [O-]Cc1cccc(O)c1, 2.257
[O]c1cccc(CO)c1: [O-]c1cccc(CO)c1, 2.445
[S]c1cccc(Br)c1: [S-]c1cccc(Br)c1, 2.673